Geometry and vibrations, calculated (gas phase, Å, at the energy minimum)

COCC(=O)/N=C\c1ccccc1, C10H11NO2:

24
C10H11NO2
C 0.8865 0.8796 -3.3861
C 0.4172 -0.9305 -1.3135
H 1.3975 0.5269 -0.0568
H 1.0690 1.5836 -4.1854
H -1.8919 -0.4540 2.1994
H 1.7828 2.1195 -1.8798
C 0.1757 -0.5998 1.6767
C 0.0990 -1.9328 -0.2808
O -0.9919 1.3901 2.4786
H -0.0365 -0.5804 -4.6634
H -0.1154 -2.9272 -0.6695
H -0.8763 2.1729 4.3346
C -0.9277 1.1888 3.8797
C 1.0544 0.2877 -1.0520
O 1.2061 -0.2846 2.2209
H -1.4246 0.4460 0.7532
H -1.8273 0.6755 4.2323
N 0.0105 -1.7977 0.9813
H -0.0450 0.6134 4.1563
C 0.0428 -1.2372 -2.6248
C 1.2844 1.1837 -2.0876
H -0.4351 -2.1865 -2.8299
C 0.2661 -0.3350 -3.6558
C -1.1203 0.1982 1.7723

Harmonic vibrations (cm^-1): 26, 34, 67, 118, 141, 147, 185, 212, 267, 320, 402, 410, 430, 471, 547, 575, 624, 654, 691, 708, 766, 833, 863, 870, 938, 967, 985, 997, 1015, 1017, 1042, 1051, 1112, 1126, 1177, 1183, 1192, 1209, 1227, 1242, 1320, 1328, 1364, 1395, 1433, 1461, 1485, 1491, 1498, 1523, 1533, 1629, 1649, 1712, 1772, 3000, 3009, 3076, 3096, 3100, 3152, 3176, 3190, 3201, 3211, 3222
Zero-point energy: 507.6 kJ/mol
Entropy at 298.15 K (vibrations below 60 cm^-1 counted as 60): 459.5 J/(mol K)
Rotational constants (GHz): 1.674, 0.438, 0.393

C[C@@H](C#N)CN, C4H8N2:

14
C4H8N2
C 0.3676 0.3695 -0.0820
H 0.9310 -0.7693 -1.8316
H -0.9223 -1.3441 -0.2014
C 1.4121 -0.1910 -1.0445
H -1.0710 0.1892 2.2878
N -1.2966 1.9768 -1.3168
C -0.4506 -0.7518 0.5836
H 0.2512 -1.4067 1.1009
C -0.5439 1.2847 -0.7759
H 0.8625 0.9478 0.7015
N -1.4723 -0.3328 1.5206
H 1.9894 0.6046 -1.5090
H 2.0936 -0.8450 -0.5035
H -2.1505 0.2680 1.0703

Harmonic vibrations (cm^-1): 113, 165, 208, 242, 265, 314, 426, 540, 585, 766, 855, 891, 942, 1040, 1091, 1136, 1162, 1200, 1313, 1360, 1387, 1402, 1420, 1496, 1505, 1510, 1671, 2288, 3047, 3050, 3054, 3101, 3131, 3140, 3505, 3592
Zero-point energy: 316.5 kJ/mol
Entropy at 298.15 K (vibrations below 60 cm^-1 counted as 60): 341.8 J/(mol K)
Rotational constants (GHz): 4.088, 3.266, 1.958

O=[N+]([O-])c1ccc(/C=C/C=C/C(F)F)cc1, C11H9F2NO2:

25
C11H9F2NO2
C -2.1029 -0.4798 -2.1591
H -1.8360 2.1428 0.6647
C 3.4082 -1.0679 1.6639
C -1.0241 -0.5000 -1.2929
H 4.3125 -0.0972 3.3693
O -5.0753 1.3756 -2.7220
H 2.2603 0.5308 2.3819
C 1.2744 -0.3611 0.6701
O -4.2526 -0.3168 -3.7961
F 4.6153 -2.0648 3.3980
N -4.2221 0.5200 -2.9059
H -3.7797 2.1846 -0.8879
C -0.9088 0.4440 -0.2628
C 0.2138 0.4656 0.6731
F 5.6814 -0.7135 2.0616
C -1.9128 1.4092 -0.1262
C -3.0015 1.4446 -0.9851
H 0.1696 1.2350 1.4370
C 4.4832 -0.9187 2.6750
C -3.0766 0.4958 -1.9904
H -0.2676 -1.2600 -1.4222
H -2.2034 -1.1996 -2.9557
C 2.3434 -0.2569 1.6398
H 1.3660 -1.1431 -0.0742
H 3.5355 -1.8687 0.9461

Harmonic vibrations (cm^-1): 13, 38, 48, 54, 55, 119, 157, 179, 197, 227, 266, 346, 370, 389, 416, 462, 497, 518, 525, 560, 612, 642, 687, 695, 760, 825, 839, 844, 868, 879, 900, 960, 985, 995, 1015, 1032, 1079, 1085, 1123, 1134, 1165, 1182, 1202, 1237, 1244, 1316, 1324, 1327, 1346, 1357, 1372, 1384, 1426, 1448, 1535, 1583, 1644, 1648, 1672, 1709, 3101, 3146, 3148, 3169, 3180, 3189, 3204, 3235, 3236
Zero-point energy: 479.2 kJ/mol
Entropy at 298.15 K (vibrations below 60 cm^-1 counted as 60): 513.6 J/(mol K)
Rotational constants (GHz): 2.407, 0.126, 0.123

O=[N+]([O-])c1ccc(/C=C/C=C\C(F)F)cc1, C11H9F2NO2:

25
C11H9F2NO2
H 0.7278 1.5139 0.5362
C 1.2620 -2.3578 -0.6976
C -0.3918 3.9721 1.2076
H 1.6760 3.2774 1.1741
C -0.9891 2.8432 0.7981
H 2.3121 -2.6002 -0.7372
H -0.9828 4.8499 1.4323
O 1.9934 -4.8651 -1.4057
C -1.0385 -3.0765 -0.9815
C 0.3221 -3.3313 -1.0087
H -2.0689 2.8540 0.7046
H -1.7360 -3.8600 -1.2313
H -2.5214 -1.5850 -0.6021
C -1.0668 0.5211 0.0629
C -0.3489 1.5872 0.4603
C -0.5485 -0.7956 -0.3030
O -0.0608 -5.5126 -1.6414
H -2.1451 0.6284 0.0047
F 1.5126 5.1731 0.6108
C 1.0703 4.1522 1.3963
N 0.7868 -4.6719 -1.3804
C -1.4627 -1.8037 -0.6290
F 1.3258 4.5174 2.6832
H 1.5518 -0.3358 -0.1077
C 0.8204 -1.0944 -0.3453

Harmonic vibrations (cm^-1): 12, 24, 48, 54, 56, 128, 144, 150, 241, 257, 262, 345, 372, 409, 416, 483, 486, 527, 554, 560, 637, 650, 695, 697, 758, 788, 842, 843, 856, 880, 892, 967, 987, 995, 1016, 1020, 1032, 1088, 1123, 1134, 1138, 1168, 1202, 1234, 1262, 1297, 1327, 1347, 1352, 1370, 1383, 1386, 1439, 1473, 1535, 1583, 1643, 1647, 1665, 1702, 3123, 3148, 3158, 3186, 3189, 3195, 3203, 3235, 3236
Zero-point energy: 480.0 kJ/mol
Entropy at 298.15 K (vibrations below 60 cm^-1 counted as 60): 512.4 J/(mol K)
Rotational constants (GHz): 1.586, 0.150, 0.140

O=[N+]([O-])c1ccc(/C=C\C=C/C(F)F)cc1, C11H9F2NO2:

25
C11H9F2NO2
C -1.9838 2.1271 1.7359
C -0.0410 -1.2413 -0.1946
H 2.2793 0.3072 -2.1186
O 2.1225 -4.6130 0.6355
H 3.5334 -1.7721 -1.5742
C 1.9346 -2.5610 -0.3951
F -2.7575 4.3131 1.9656
H -0.0295 1.3584 -2.3297
C -2.9783 3.1433 1.3040
H -2.0112 1.8989 2.7932
C -1.1113 1.5024 0.9318
C -0.9280 1.7455 -0.4906
H 0.2153 -3.1870 0.7064
C 2.5369 -1.6043 -1.1979
H -0.4563 0.7695 1.3847
H -1.3896 2.6266 -0.9155
C 0.5421 -0.2410 -0.9803
F -4.2291 2.7325 1.6525
C -0.1654 1.0029 -1.3152
H -2.9866 3.3588 0.2391
C 0.6521 -2.4054 0.1053
O 3.8015 -3.9037 -0.5358
C 1.8277 -0.4509 -1.4936
N 2.6760 -3.7868 -0.0744
H -1.0537 -1.1196 0.1613

Harmonic vibrations (cm^-1): 21, 28, 34, 50, 79, 113, 142, 182, 249, 259, 299, 348, 406, 419, 425, 470, 500, 527, 581, 589, 636, 648, 695, 733, 762, 783, 807, 821, 856, 871, 890, 985, 989, 997, 1001, 1022, 1034, 1088, 1119, 1125, 1134, 1152, 1199, 1216, 1248, 1279, 1330, 1342, 1364, 1374, 1385, 1428, 1433, 1482, 1534, 1583, 1636, 1647, 1657, 1705, 3127, 3160, 3173, 3188, 3190, 3195, 3203, 3234, 3236
Zero-point energy: 481.0 kJ/mol
Entropy at 298.15 K (vibrations below 60 cm^-1 counted as 60): 506.7 J/(mol K)
Rotational constants (GHz): 1.545, 0.164, 0.155

O=[N+]([O-])c1ccc(/C=C\C=C\C(F)F)cc1, C11H9F2NO2:

25
C11H9F2NO2
C -1.0682 1.3515 1.7713
C 2.5474 -3.0482 -1.5174
H -3.1580 1.7297 2.1613
F 2.9573 -4.2244 -0.9685
C 2.1845 -0.0152 0.7800
O -4.4607 1.3736 -1.4593
C -2.4020 1.5032 1.4267
C -0.4995 0.9287 -0.5307
C 2.8614 -1.9189 -0.6075
C 1.9081 -1.1062 -0.1372
C -2.7598 1.3590 0.0948
N -4.1684 1.5248 -0.2825
O -4.9617 1.8037 0.6042
H 0.8787 -1.2832 -0.4257
C -1.8301 1.0814 -0.8941
F 3.2295 -2.9137 -2.6881
H 0.2428 0.7513 -1.2956
C 1.3001 0.8976 1.2224
C -0.1020 1.0436 0.8062
H 1.4867 -3.1333 -1.7498
H 1.6349 1.5936 1.9822
H -2.1507 1.0007 -1.9206
H 3.9054 -1.7891 -0.3494
H 3.1933 0.0290 1.1726
H -0.7691 1.4609 2.8048

Harmonic vibrations (cm^-1): 26, 31, 43, 64, 82, 107, 169, 172, 219, 263, 288, 352, 381, 403, 423, 459, 495, 525, 558, 586, 618, 638, 691, 728, 756, 784, 817, 856, 869, 871, 894, 979, 989, 1001, 1018, 1034, 1057, 1086, 1120, 1130, 1135, 1172, 1199, 1216, 1246, 1284, 1325, 1333, 1342, 1373, 1386, 1406, 1430, 1459, 1534, 1583, 1641, 1647, 1661, 1712, 3100, 3156, 3166, 3175, 3180, 3192, 3201, 3235, 3236
Zero-point energy: 480.3 kJ/mol
Entropy at 298.15 K (vibrations below 60 cm^-1 counted as 60): 508.3 J/(mol K)
Rotational constants (GHz): 1.020, 0.185, 0.166